# Bonds broken and formed, computed (gas phase, 298.15 K, bond dissociation enthalpies in kJ/mol, from a machine-learned potential, ±2 kJ/mol)

CC(C)CC(=O)c1cccc(F)c1 + hydrogen bromide, Br → CC(C)CC(=O)Br + fluorobenzene, Fc1ccccc1: ΔH 8 kJ/mol
  broken: C-C in CC(C)CC(=O)c1cccc(F)c1 408, Br-H in hydrogen bromide, Br 365
  formed: C-Br in CC(C)CC(=O)Br 292, C-H in fluorobenzene, Fc1ccccc1 473

COc1ccc(CO)s1 + methane, C → COc1ccc(C)s1 + methanol, CO: ΔH 21 kJ/mol
  broken: C-C in COc1ccc(CO)s1 438, C-H in methane, C 438
  formed: C-C in COc1ccc(C)s1 453, C-H in methanol, CO 402

NC(Br)C(=O)NCC(F)(F)F + hydrogen, [H][H] → hydrogen bromide, Br + NCC(=O)NCC(F)(F)F: ΔH -48 kJ/mol
  broken: Br-C in NC(Br)C(=O)NCC(F)(F)F 248, H-H in hydrogen, [H][H] 435
  formed: Br-H in hydrogen bromide, Br 365, C-H in NCC(=O)NCC(F)(F)F 366

O=C1CC(S)N1 + hydrogen, [H][H] → hydrogen sulfide, S + O=C1CCN1: ΔH -47 kJ/mol
  broken: S-C in O=C1CC(S)N1 308, H-H in hydrogen, [H][H] 435
  formed: S-H in hydrogen sulfide, S 380, C-H in O=C1CCN1 410

CS(=O)(=O)CC=CCF + hydrogen chloride, Cl → CS(=O)(=O)CC=CCCl + hydrogen fluoride, F: ΔH -24 kJ/mol
  broken: C-F in CS(=O)(=O)CC=CCF 404, Cl-H in hydrogen chloride, Cl 431
  formed: C-Cl in CS(=O)(=O)CC=CCCl 289, F-H in hydrogen fluoride, F 570